## Reaction enthalpies from bond strengths, calculated (gas phase, 298.15 K, bond dissociation enthalpies in kJ/mol, from a machine-learned potential, ±2 kJ/mol)

CC(C)c1nnco1 + [H][H] → CCC + c1nnco1: ΔH -7.0 kJ/mol
  broken: C-C in CC(C)c1nnco1 477.0, H-H in [H][H] 435.4
  formed: C-H in CCC 411.8, C-H in c1nnco1 507.6

CNC(=O)c1cccc(C(C)=O)c1 + C → CCNC(=O)c1cccc(C(C)=O)c1 + [H][H]: ΔH 44.6 kJ/mol
  broken: C-H in CNC(=O)c1cccc(C(C)=O)c1 390.3, C-H in C 438.0
  formed: C-C in CCNC(=O)c1cccc(C(C)=O)c1 348.3, H-H in [H][H] 435.4